Computed geometry of c1nc2c(s1)C[C@@H](CN[C@@H]1C[C@H]3CCCC[C@H]31)NC2, C15H23N3S (isolated molecules, Å, at the energy minimum)

Rotational constants (GHz): 0.719, 0.145, 0.141

42
C15H23N3S
C 2.974 -1.168 4.645
N 2.750 -0.071 3.985
C 2.881 -0.303 2.636
C 3.193 -1.578 2.271
S 3.348 -2.547 3.681
C 3.358 -2.034 0.856
C 2.736 -0.991 -0.089
C 1.224 -1.140 -0.155
N 0.660 -0.189 -1.094
C -0.780 -0.119 -1.010
C -1.588 -1.243 -1.697
C -2.605 -0.166 -2.145
C -3.760 0.007 -1.159
C -4.177 1.466 -1.014
C -3.005 2.288 -0.486
C -1.847 2.281 -1.481
C -1.478 0.883 -1.947
N 3.075 0.389 0.275
C 2.648 0.772 1.621
H 2.938 -1.240 5.721
H 4.418 -2.158 0.623
H 2.884 -3.006 0.701
H 3.125 -1.149 -1.096
H 0.985 -2.152 -0.489
H 0.798 -1.035 0.856
H 1.073 0.719 -0.910
H -1.127 0.012 0.026
H -1.015 -1.638 -2.536
H -1.965 -2.062 -1.084
H -2.988 -0.250 -3.162
H -4.601 -0.616 -1.471
H -3.456 -0.356 -0.173
H -4.494 1.863 -1.984
H -5.031 1.545 -0.341
H -3.312 3.316 -0.289
H -2.684 1.866 0.471
H -2.143 2.871 -2.353
H -0.970 2.777 -1.055
H -0.876 0.932 -2.857
H 4.075 0.517 0.194
H 1.584 1.025 1.604
H 3.176 1.680 1.909